Bonds broken and formed (computed, gas phase, 298.15 K, bond dissociation enthalpies in kcal/mol, ±0.6 kcal/mol)

N#Cc1ccc(CN=C[N+](=O)[O-])cc1 + CCl → CN=C[N+](=O)[O-] + N#Cc1ccc(CCl)cc1
Broken: N-C in N#Cc1ccc(CN=C[N+](=O)[O-])cc1 67.4, C-Cl in CCl 83.6
Formed: N-C in CN=C[N+](=O)[O-] 81.3, C-Cl in N#Cc1ccc(CCl)cc1 70.1
ΔH = 151.0 - 151.4 = -0.4 kcal/mol

NC(=O)C=NCc1ccncc1 + Cl → NC(=O)C=NCc1ccncc1Cl + [H][H]
Broken: C-H in NC(=O)C=NCc1ccncc1 113.0, Cl-H in Cl 103.0
Formed: C-Cl in NC(=O)C=NCc1ccncc1Cl 97.3, H-H in [H][H] 104.1
ΔH = 216.0 - 201.4 = 14.6 kcal/mol